## Enthalpies of isomers (computed, gas phase, 298.15 K)

### C5H5BrO (±0.17 kcal/mol)

isomer: relative enthalpy (kcal/mol)
C=C(Br)/C=C/C=O: 0.0
C=C(Br)/C=C\C=O: 4.8

### C10H17FOS (±0.6 kcal/mol)

OC[C@H]1CS[C@@H]2CC[C@H](F)C[C@H]2C1: 0.0
OC[C@H](F)[C@H]1CCC[C@H]2SCC[C@H]12: 4.6